## Computed heats of reaction (isolated molecules, 298.15 K, ±0.7 kcal/mol)

reaction: type | reaction enthalpy (kcal/mol) | Gibbs energy of reaction (kcal/mol)
- C1COC(CSC2CCCC2)C1 + ClCl -> ClC1CCOC1CSC1CCCC1 + Cl: chlorination of a saturated carbon | -31.2 | -29.9
- C1COC(CSC2CCCC2)C1 + OO -> O=S(CC1CCCO1)C1CCCC1 + O: oxidation of the sulfur atom with hydrogen peroxide | -53.3 | -51.5
- C1COC(CSC2CCCC2)C1 + C -> CC1CCCO1 + CSC1CCCC1: exchange of groups with methane | 3.3 | 0.5
- C1COC(CSC2CCCC2)C1 + ClCl -> ClC(SC1CCCC1)C1CCCO1 + Cl: chlorination of a saturated carbon | -29.4 | -28.7
- C=Cc1nccc(CN)n1 + Cl -> CC(Cl)c1nccc(CN)n1: addition of hydrogen chloride to the C=C bond | -13.1 | -2.4
- C=Cc1nccc(CN)n1 + Cl -> NCc1ccnc(CCCl)n1: addition of hydrogen chloride to the C=C bond | -12.9 | -2.4
- C=Cc1nccc(CN)n1 + O[N+](=O)[O-] -> C=Cc1ncc([N+](=O)[O-])c(CN)n1 + O: nitration of the aromatic ring with nitric acid | -25.1 | -23.6
- C=Cc1nccc(CN)n1 + BrBr -> NCc1ccnc(C(Br)CBr)n1: addition of bromine to the C=C bond | -26.8 | -15.3
- C=Cc1nccc(CN)n1 + ClCl -> C=Cc1ncc(Cl)c(CN)n1 + Cl: chlorination of the aromatic ring | -28.0 | -27.7
- C=Cc1nccc(CN)n1 + ClCl -> C=Cc1nc(Cl)cc(CN)n1 + Cl: chlorination of the aromatic ring | -31.2 | -30.6
- C=Cc1nccc(CN)n1 + C -> C=C + Cc1nccc(CN)n1: exchange of groups with methane | 6.5 | 4.8
- C=Cc1nccc(CN)n1 + O -> CC(O)c1nccc(CN)n1: addition of water to the C=C bond | -11.7 | -0.4
- N#Cc1cccnc1Cl + ClCl -> N#Cc1cc(Cl)cnc1Cl + Cl: chlorination of the aromatic ring | -26.6 | -26.1
- N#Cc1cccnc1Cl + O -> NC(=O)c1cccnc1Cl: addition of water to the C≡N bond | -18.6 | -7.1
- N#Cc1cccnc1Cl + C -> C#N + Cc1cccnc1Cl: exchange of groups with methane | 4.2 | 3.8
- N#Cc1cccnc1Cl + O[N+](=O)[O-] -> N#Cc1cc([N+](=O)[O-])cnc1Cl + O: nitration of the aromatic ring with nitric acid | -24.8 | -23.5
- N#Cc1cccnc1Cl + ClCl -> N#Cc1ccc(Cl)nc1Cl + Cl: chlorination of the aromatic ring | -29.3 | -28.8
- N#Cc1cccnc1Cl + O[N+](=O)[O-] -> N#Cc1c([N+](=O)[O-])ccnc1Cl + O: nitration of the aromatic ring with nitric acid | -20.1 | -18.7